# Electron affinities of radicals (calculated, isolated molecules, 298.15 K, machine-learned potential, ±2 kJ/mol)

radical	anion	electron affinity (kJ/mol)
CCc1oc([NH])cc1C(=O)OC	CCc1oc([NH-])cc1C(=O)OC	147.1
CCc1oc([N]C(C)=O)cc1S(C)(=O)=O	CCc1oc([N-]C(C)=O)cc1S(C)(=O)=O	279.0
[CH2]C(=O)Nc1cc(S(C)(=O)=O)c(CC)o1	[CH2-]C(=O)Nc1cc(S(C)(=O)=O)c(CC)o1	218.6
[CH2]S(=O)(=O)c1cc(NC(C)=O)oc1CC	[CH2-]S(=O)(=O)c1cc(NC(C)=O)oc1CC	244.5
CN(C)c1cc(C(F)(F)F)oc1[O]	CN(C)c1cc(C(F)(F)F)oc1[O-]	185.9
CN(C)c1cc(C(F)(F)F)oc1[S]	CN(C)c1cc(C(F)(F)F)oc1[S-]	224.9